Calculated enthalpies of isomers (isolated molecules, 298.15 K)

C11H10N2O2 (±3 kJ/mol)

| isomer | relative enthalpy (kJ/mol) |
| --- | --- |
| COc1ccc([C@](O)(C#N)CC#N)cc1 | 103.0 |
| N#CC[C@](O)(C#N)COc1ccccc1 | 100.4 |
| N#CCC(O)(O)Cc1ccc(C#N)cc1 | 0.0 |

C9H18N2OSi (±1 kJ/mol)

| isomer | relative enthalpy (kJ/mol) |
| --- | --- |
| CO/C(C[Si](C)(C)C)=N\CCC#N | 19.2 |
| CO/C(C[Si](C)(C)C)=N/CCC#N | 0.0 |

C11H12FN (±2 kJ/mol)

| isomer | relative enthalpy (kJ/mol) |
| --- | --- |
| C#CC[C@H](CN)c1ccc(F)cc1 | 203.5 |
| CC#C[C@H](F)Cc1ccc(N)cc1 | 172.0 |
| Cc1ccc([C@H](C#N)CCF)cc1 | 41.3 |
| CC(C)(C)c1ccc(F)cc1C#N | 38.3 |
| N#CC[C@H](F)CCc1ccccc1 | 36.7 |
| CC(C)(C)c1cc(F)cc(C#N)c1 | 30.4 |
| Cc1ccc([C@H](F)CCC#N)cc1 | 29.4 |
| CC(C)c1ccc2c(F)c[nH]c2c1 | 28.9 |
| CC(C)c1cccc2cc(F)[nH]c12 | 16.8 |
| CC(C)c1c[nH]c2cc(F)ccc12 | 4.5 |
| CC(C)c1cc2cccc(F)c2[nH]1 | 0.0 |